# Conformers, computed (gas phase, atoms numbered as in the SMILES, hydrogens last, ±0.1 kcal/mol)

## CC(=O)Nc1c(P(C)C)cncc1S(C)(=O)=O

conformer  shape                                                                                                         energy above the lowest (kcal/mol)
1          C1-C2-N4-C5 -180°; C2-N4-C5-C6 -55°; C5-C6-P7-C8 121°; C12-C13-S14-C15 103°; hydrogen bond N4-H···O17 2.01 Å  0.00
2          C1-C2-N4-C5 173°; C2-N4-C5-C6 124°; C5-C6-P7-C8 179°; C12-C13-S14-C15 -85°                                    2.53
3          C1-C2-N4-C5 -179°; C2-N4-C5-C6 -72°; C5-C6-P7-C8 179°; C12-C13-S14-C15 102°; hydrogen bond N4-H···O16 2.07 Å  2.81
4          C1-C2-N4-C5 169°; C2-N4-C5-C6 47°; C5-C6-P7-C8 135°; C12-C13-S14-C15 85°; hydrogen bond N4-H···O17 1.87 Å     5.78
5          C1-C2-N4-C5 -2°; C2-N4-C5-C6 -58°; C5-C6-P7-C8 -121°; C12-C13-S14-C15 110°; hydrogen bond N4-H···O16 2.11 Å   5.88

## CC(=O)Nc1c(S(=O)(=O)c2cn[nH]n2)c[nH]c1N(C)C

conformer  shape                                                                                                                              energy above the lowest (kcal/mol)
1          C1-C2-N4-C5 -164°; C2-N4-C5-C6 116°; C5-C6-S7-O8 36°; C6-S7-C10-C11 -104°; N16-C17-N18-C19 -79°; hydrogen bond N4-H···O8 2.25 Å    0.00
2          C1-C2-N4-C5 -167°; C2-N4-C5-C6 117°; C5-C6-S7-O8 36°; C6-S7-C10-C11 -109°; N16-C17-N18-C19 150°; hydrogen bond N4-H···O8 2.24 Å    0.17
3          C1-C2-N4-C5 -171°; C2-N4-C5-C6 120°; C5-C6-S7-O8 38°; C6-S7-C10-C11 116°; N16-C17-N18-C19 -79°; hydrogen bond N4-H···O8 2.28 Å     1.25
4          C1-C2-N4-C5 -162°; C2-N4-C5-C6 114°; C5-C6-S7-O8 -175°; C6-S7-C10-C11 113°; N16-C17-N18-C19 -78°; hydrogen bond N4-H···N14 2.29 Å  1.69

## CC(=O)Nc1c[nH]cc1C

conformer  shape                               energy above the lowest (kcal/mol)
1          C1-C2-N4-C5 -179°; C2-N4-C5-C6 0°   0.00
2          C1-C2-N4-C5 -7°; C2-N4-C5-C6 98°    1.99
3          C1-C2-N4-C5 179°; C2-N4-C5-C6 121°  2.24
4          C1-C2-N4-C5 0°; C2-N4-C5-C6 0°      3.55